**Tautomers, computed (gas phase, 298.15 K, machine-learned potential, ±0.5 kcal/mol)**

tautomer A          tautomer B          ΔH (A to B) (kcal/mol)  ΔG (A to B) (kcal/mol)  B at equilibrium (%)
C#CN1CCC(C#N)CC1=O  C#CN1CCC(C#N)C=C1O  17.2                    17.2                    <1